**Enthalpies of homolysis of CCc1ccc2ccc(SC)nc2c1, computed (isolated molecules, 298.15 K, from a machine-learned potential, ±2 kJ/mol)**

| bond | radicals formed | enthalpy of homolysis (kJ/mol) |
| --- | --- | --- |
| C-C | [CH3] + [CH2]c1ccc2ccc(SC)nc2c1 | 322 |
| C-C | [CH2]C + CSc1ccc2cc[c]cc2n1 | 429 |
| C-S | CCc1ccc2cc[c]nc2c1 + C[S] | 354 |
| C-S | CCc1ccc2ccc([S])nc2c1 + [CH3] | 313 |
| C-H | [CH2]Cc1ccc2ccc(SC)nc2c1 + [H] | 425 |
| C-H | C[CH]c1ccc2ccc(SC)nc2c1 + [H] | 364 |
| C-H | CCc1[c]cc2ccc(SC)nc2c1 + [H] | 472 |
| C-H | CCc1c[c]c2ccc(SC)nc2c1 + [H] | 471 |
| C-H | CCc1ccc2[c]cc(SC)nc2c1 + [H] | 470 |
| C-H | CCc1ccc2c[c]c(SC)nc2c1 + [H] | 475 |
| C-H | [CH2]Sc1ccc2ccc(CC)cc2n1 + [H] | 396 |
| C-H | CCc1[c]c2nc(SC)ccc2cc1 + [H] | 480 |